**Computed electron affinities of radicals (isolated molecules, 298.15 K, machine-learned potential, ±0.02 eV)**

| radical | anion | electron affinity (eV) |
| --- | --- | --- |
| CN(C)CCC[NH] | CN(C)CCC[NH-] | 0.759 |
| COC(=O)[CH]CCN | COC(=O)[CH-]CCN | 1.717 |
| CN(C)CCC[O] | CN(C)CCC[O-] | 1.864 |
| COC(=O)[CH]CCF | COC(=O)[CH-]CCF | 1.864 |
| COC(=O)[CH]CON=O | COC(=O)[CH-]CON=O | 2.344 |